# Computed reaction enthalpies from bond strengths (gas phase, 298.15 K, bond dissociation enthalpies in kJ/mol, machine-learned potential, ±2 kJ/mol)

CS(=O)(=O)C1CC(CO)C(=O)O1 + OO → CS(=O)(=O)C1CC(O)C(=O)O1 + OCO; broken C-C in CS(=O)(=O)C1CC(CO)C(=O)O1 351.9, O-O in OO 209.5; formed C-O in CS(=O)(=O)C1CC(O)C(=O)O1 373.8, C-O in OCO 412.8; ΔH 561.4 - 786.6 = -225.2 kJ/mol